## Computed conformers (isolated molecules, atoms numbered as in the SMILES, hydrogens last, from a machine-learned potential, ±0.1 kcal/mol)

### C=C(CO/C=C\O)c1ccco1

conformer: shape, ΔE (kcal/mol)
1: C1-C2-C3-O4 119°; C2-C3-O4-C5 -72°; C3-O4-C5-C6 118°; C5-C6-O7-H19 -5°; C1-C2-C8-C9 178°, 0.00
2: C1-C2-C3-O4 125°; C2-C3-O4-C5 -64°; C3-O4-C5-C6 -146°; C5-C6-O7-H19 1°; C1-C2-C8-C9 -177°, 0.58
3: C1-C2-C3-O4 115°; C2-C3-O4-C5 164°; C3-O4-C5-C6 -137°; C5-C6-O7-H19 -1°; C1-C2-C8-C9 176°, 0.92
4: C1-C2-C3-O4 8°; C2-C3-O4-C5 79°; C3-O4-C5-C6 164°; C5-C6-O7-H19 -1°; C1-C2-C8-C9 -178°, 1.37
5: C1-C2-C3-O4 -4°; C2-C3-O4-C5 174°; C3-O4-C5-C6 138°; C5-C6-O7-H19 0°; C1-C2-C8-C9 -180°, 1.61

### C=C(CO/C=C/O)c1cccs1

1: C1-C2-C3-O4 114°; C2-C3-O4-C5 178°; C3-O4-C5-C6 0°; C5-C6-O7-H19 0°; C1-C2-C8-C9 -177°, 0.00
2: C1-C2-C3-O4 115°; C2-C3-O4-C5 175°; C3-O4-C5-C6 3°; C5-C6-O7-H19 1°; C1-C2-C8-C9 26°, 0.82
3: C1-C2-C3-O4 9°; C2-C3-O4-C5 82°; C3-O4-C5-C6 -10°; C5-C6-O7-H19 -3°; C1-C2-C8-C9 31°, 1.19
4: C1-C2-C3-O4 3°; C2-C3-O4-C5 180°; C3-O4-C5-C6 2°; C5-C6-O7-H19 144°; C1-C2-C8-C9 31°, 1.20

### C=C(CO/C=C/OC(C)=O)CC(=O)O

1: C1-C2-C3-O4 -16°; C2-C3-O4-C5 -79°; C3-O4-C5-C6 0°; C5-C6-O7-C8 -177°; C6-O7-C8-C9 -179°; hydrogen bond O14-H···O10 2.27 Å, 0.00
2: C1-C2-C3-O4 132°; C2-C3-O4-C5 178°; C3-O4-C5-C6 1°; C5-C6-O7-C8 -171°; C6-O7-C8-C9 -179°, 0.46
3: C1-C2-C3-O4 1°; C2-C3-O4-C5 179°; C3-O4-C5-C6 0°; C5-C6-O7-C8 177°; C6-O7-C8-C9 -180°, 1.39
4: C1-C2-C3-O4 133°; C2-C3-O4-C5 166°; C3-O4-C5-C6 141°; C5-C6-O7-C8 175°; C6-O7-C8-C9 180°, 2.05

### C=C(CO/C=C/OC(C)=O)OC

1: C1-C2-C3-O4 13°; C2-C3-O4-C5 80°; C3-O4-C5-C6 -7°; C5-C6-O7-C8 178°; C6-O7-C8-C9 179°, 0.00
2: C1-C2-C3-O4 18°; C2-C3-O4-C5 78°; C3-O4-C5-C6 -6°; C5-C6-O7-C8 170°; C6-O7-C8-C9 178°, 0.03
3: C1-C2-C3-O4 5°; C2-C3-O4-C5 78°; C3-O4-C5-C6 -159°; C5-C6-O7-C8 -165°; C6-O7-C8-C9 -178°, 0.96
4: C1-C2-C3-O4 105°; C2-C3-O4-C5 76°; C3-O4-C5-C6 -156°; C5-C6-O7-C8 -175°; C6-O7-C8-C9 -179°, 1.40
5: C1-C2-C3-O4 -1°; C2-C3-O4-C5 175°; C3-O4-C5-C6 145°; C5-C6-O7-C8 178°; C6-O7-C8-C9 180°, 1.47

### C=C(CO/C=C/OC(C)=O)OC(F)(F)F

1: C1-C2-C3-O4 0°; C2-C3-O4-C5 180°; C3-O4-C5-C6 0°; C5-C6-O7-C8 180°; C6-O7-C8-C9 180°, 0.00
2: C1-C2-C3-O4 117°; C2-C3-O4-C5 177°; C3-O4-C5-C6 2°; C5-C6-O7-C8 -175°; C6-O7-C8-C9 -179°, 1.62
3: C1-C2-C3-O4 118°; C2-C3-O4-C5 -68°; C3-O4-C5-C6 140°; C5-C6-O7-C8 178°; C6-O7-C8-C9 179°, 1.72
4: C1-C2-C3-O4 3°; C2-C3-O4-C5 84°; C3-O4-C5-C6 -7°; C5-C6-O7-C8 -173°; C6-O7-C8-C9 -178°, 2.07
5: C1-C2-C3-O4 128°; C2-C3-O4-C5 -74°; C3-O4-C5-C6 -2°; C5-C6-O7-C8 -176°; C6-O7-C8-C9 179°, 2.09

### C=C(CO/C=C\OC(C)=O)OC(F)(F)F

1: C1-C2-C3-O4 5°; C2-C3-O4-C5 80°; C3-O4-C5-C6 -161°; C5-C6-O7-C8 180°; C6-O7-C8-C9 178°, 0.00
2: C1-C2-C3-O4 4°; C2-C3-O4-C5 80°; C3-O4-C5-C6 -160°; C5-C6-O7-C8 -180°; C6-O7-C8-C9 -180°, 0.60
3: C1-C2-C3-O4 -13°; C2-C3-O4-C5 -74°; C3-O4-C5-C6 0°; C5-C6-O7-C8 161°; C6-O7-C8-C9 -180°, 0.68
4: C1-C2-C3-O4 -117°; C2-C3-O4-C5 69°; C3-O4-C5-C6 -147°; C5-C6-O7-C8 177°; C6-O7-C8-C9 -180°, 0.72
5: C1-C2-C3-O4 -8°; C2-C3-O4-C5 87°; C3-O4-C5-C6 -7°; C5-C6-O7-C8 -172°; C6-O7-C8-C9 179°, 0.83